Calculated reaction thermochemistry (gas phase, 298.15 K, machine-learned potential, ±0.6 kcal/mol):

{"reaction": "O=C(O)CC(=O)NO + CO ⇌ COC(=O)CC(=O)NO + O", "heat_of_reaction_kcal_per_mol": -5.4, "gibbs_energy_of_reaction_kcal_per_mol": -4.1}
{"reaction": "CCCCCCN(C)C + C ⇌ CCCC + CCCN(C)C", "heat_of_reaction_kcal_per_mol": 2.7, "gibbs_energy_of_reaction_kcal_per_mol": 1.1}